Bond strengths (computed, gas phase, 298.15 K)

**C#Cc1ccc(C(C)(C)C)nc1 (±2 kJ/mol)**

bond: radicals formed; bond dissociation enthalpy (kJ/mol)
C-C: [C]#C + CC(C)(C)c1cc[c]cn1; 587.8
C-H: [C]#Cc1ccc(C(C)(C)C)nc1 + [H] (hydrogen atom); 547.2
C-H: C#Cc1[c]cc(C(C)(C)C)nc1 + [H] (hydrogen atom); 472.7
C-H: C#Cc1c[c]c(C(C)(C)C)nc1 + [H] (hydrogen atom); 468.1
C-H: C#Cc1[c]nc(C(C)(C)C)cc1 + [H] (hydrogen atom); 449.4
C-H: C#Cc1ccc(C([CH2])(C)C)nc1 + [H] (hydrogen atom); 428.4
C-C: C#Cc1cc[c]nc1 + C[C](C)C (tert-butyl radical); 404.8
C-C: C#Cc1ccc([C](C)C)nc1 + [CH3] (methyl radical); 313.5

**COC(=O)CN=CCC(N)=O (±2 kJ/mol)**

N-H: COC(=O)CN=CCC([NH])=O + [H] (hydrogen atom); 486.2
C-N: COC(=O)CN=CC[C]=O + [NH2] (amino radical); 430.4
C-O: C[O] (methoxy radical) + NC(=O)CC=NC[C]=O; 425.4
C-H: [CH2]OC(=O)CN=CCC(N)=O + [H] (hydrogen atom); 418.9
C-H: COC(=O)CN=[C]CC(N)=O + [H] (hydrogen atom); 409.0
C-C: [CH]=NCC(=O)OC + [CH2]C(N)=O; 381.0
C-O: [CH3] (methyl radical) + NC(=O)CC=NCC([O])=O; 377.7
C-H: COC(=O)CN=C[CH]C(N)=O + [H] (hydrogen atom); 370.7
C-H: COC(=O)[CH]N=CCC(N)=O + [H] (hydrogen atom); 359.9
C-C: CO[C]=O + [CH2]N=CCC(N)=O; 342.8
C-C: [CH2]C=NCC(=O)OC + N[C]=O; 334.1
C-N: [CH2]C(=O)OC + [N]=CCC(N)=O; 306.8

**CC(=O)OCC(C(=O)O)C(=O)NCO (±2 kJ/mol)**

N-H: CC(=O)OCC(C(=O)O)C(=O)[N]CO + [H] (hydrogen atom); 467.9
O-H: CC(=O)OCC(C([O])=O)C(=O)NCO + [H] (hydrogen atom); 467.8
C-O: CC(=O)OCC([C]=O)C(=O)NCO + [OH] (hydroxyl radical); 463.8
O-H: CC(=O)OCC(C(=O)O)C(=O)NC[O] + [H] (hydrogen atom); 450.9
C-N: CC(=O)OCC([C]=O)C(=O)O + [NH]CO; 425.4
C-N: CC(=O)OCC(C([NH])=O)C(=O)O + [CH2]O; 422.1
C-H: CC(=O)O[CH]C(C(=O)O)C(=O)NCO + [H] (hydrogen atom); 418.5
C-H: [CH2]C(=O)OCC(C(=O)O)C(=O)NCO + [H] (hydrogen atom); 414.5
C-O: C[C]=O (acetyl radical) + [O]CC(C(=O)O)C(=O)NCO; 410.2
C-C: [CH3] (methyl radical) + O=[C]OCC(C(=O)O)C(=O)NCO; 400.1
C-H: CC(=O)OCC(C(=O)O)C(=O)N[CH]O + [H] (hydrogen atom); 387.2
C-O: [CH2]NC(=O)C(COC(C)=O)C(=O)O + [OH] (hydroxyl radical); 381.3
C-H: CC(=O)OC[C](C(=O)O)C(=O)NCO + [H] (hydrogen atom); 379.3
C-O: CC([O])=O + [CH2]C(C(=O)O)C(=O)NCO; 372.0
C-C: CC(=O)OC[CH]C(=O)NCO + O=[C]O; 359.8
C-C: CC(=O)OC[CH]C(=O)O + O=[C]NCO; 346.9
C-C: [CH2]OC(C)=O + O=C(O)[CH]C(=O)NCO; 335.3

**NS(=O)(=O)c1cccc(OC(=O)c2cncc(S(N)(=O)=O)c2)c1 (±3 kJ/mol)**

C-H: NS(=O)(=O)c1cc[c]c(OC(=O)c2cncc(S(N)(=O)=O)c2)c1 + [H] (hydrogen atom); 482.4
C-H: NS(=O)(=O)c1[c]c(OC(=O)c2cncc(S(N)(=O)=O)c2)ccc1 + [H] (hydrogen atom); 482.3
C-H: NS(=O)(=O)c1[c]ccc(OC(=O)c2cncc(S(N)(=O)=O)c2)c1 + [H] (hydrogen atom); 482.2
C-H: NS(=O)(=O)c1[c]c(C(=O)Oc2cccc(S(N)(=O)=O)c2)cnc1 + [H] (hydrogen atom); 480.2
C-H: NS(=O)(=O)c1c[c]cc(OC(=O)c2cncc(S(N)(=O)=O)c2)c1 + [H] (hydrogen atom); 475.3
N-H: [NH]S(=O)(=O)c1cccc(OC(=O)c2cncc(S(N)(=O)=O)c2)c1 + [H] (hydrogen atom); 456.7
C-H: NS(=O)(=O)c1[c]ncc(C(=O)Oc2cccc(S(N)(=O)=O)c2)c1 + [H] (hydrogen atom); 454.9
C-H: NS(=O)(=O)c1cn[c]c(C(=O)Oc2cccc(S(N)(=O)=O)c2)c1 + [H] (hydrogen atom); 454.5
N-H: [NH]S(=O)(=O)c1cncc(C(=O)Oc2cccc(S(N)(=O)=O)c2)c1 + [H] (hydrogen atom); 446.4
C-C: NS(=O)(=O)c1cccc(O[C]=O)c1 + NS(=O)(=O)c1c[c]cnc1; 445.7
C-O: NS(=O)(=O)c1c[c]ccc1 + NS(=O)(=O)c1cncc(C([O])=O)c1; 427.5
C-S: N[S](=O)=O + NS(=O)(=O)c1cncc(C(=O)Oc2c[c]ccc2)c1; 352.9
C-S: NS(=O)(=O)c1cccc(OC(=O)c2c[c]cnc2)c1 + N[S](=O)=O; 348.0
C-O: NS(=O)(=O)c1cccc([O])c1 + NS(=O)(=O)c1cncc([C]=O)c1; 330.2
N-S: NS(=O)(=O)c1cccc(OC(=O)c2cncc([S](=O)=O)c2)c1 + [NH2] (amino radical); 324.8
N-S: [NH2] (amino radical) + NS(=O)(=O)c1cncc(C(=O)Oc2cccc([S](=O)=O)c2)c1; 321.8

**CCCP (±1.6 kJ/mol)**

C-H: [CH2]CCP + [H] (hydrogen atom); 424.7
C-H: C[CH]CP + [H] (hydrogen atom); 405.8
C-H: CC[CH]P + [H] (hydrogen atom); 404.0
C-C: [CH3] (methyl radical) + [CH2]CP; 366.8
C-C: [CH2]C (ethyl radical) + [CH2]P; 354.4
P-H: CCC[PH] + [H] (hydrogen atom); 342.1
C-P: [CH2]CC + [PH2]; 295.9

**CC(C)(C)c1cscc1-c1ccccc1 (±3 kJ/mol)**

C-H: CC(C)(C)c1cs[c]c1-c1ccccc1 + [H] (hydrogen atom); 492.6
C-H: CC(C)(C)c1[c]scc1-c1ccccc1 + [H] (hydrogen atom); 486.6
C-C: CC(C)(C)c1[c]csc1 + [c]1ccccc1 (phenyl radical); 486.6
C-H: CC(C)(C)c1cscc1-c1cc[c]cc1 + [H] (hydrogen atom); 471.9
C-H: CC(C)(C)c1cscc1-c1c[c]ccc1 + [H] (hydrogen atom); 470.6
C-H: CC(C)(C)c1cscc1-c1[c]cccc1 + [H] (hydrogen atom); 469.7
C-H: [CH2]C(C)(C)c1cscc1-c1ccccc1 + [H] (hydrogen atom); 423.7
C-C: C[C](C)C (tert-butyl radical) + [c]1cscc1-c1ccccc1; 412.4
C-C: [CH3] (methyl radical) + C[C](C)c1cscc1-c1ccccc1; 318.2